**Tautomers (computed, gas phase, 298.15 K, machine-learned potential, ±0.5 kcal/mol)**

{"tautomer_a": "N#CC1CC(=C(O)O)CCC1O", "tautomer_b": "N#CC1CC(C(=O)O)CCC1O", "delta_h_a_to_b_kcal_per_mol": -25.3, "delta_g_a_to_b_kcal_per_mol": -24.4}
{"tautomer_a": "NC(O)=C1CC(F)CCC1CO", "tautomer_b": "NC(=O)C1CC(F)CCC1CO", "delta_h_a_to_b_kcal_per_mol": -24.1, "delta_g_a_to_b_kcal_per_mol": -24.4}
{"tautomer_a": "N=C(O)C1CC(F)CCC1CO", "tautomer_b": "NC(=O)C1CC(F)CCC1CO", "delta_h_a_to_b_kcal_per_mol": -16.2, "delta_g_a_to_b_kcal_per_mol": -16.2}
{"tautomer_a": "NC(O)=C1CCC(CO)C(Cc2ccccc2)C1", "tautomer_b": "NC(=O)C1CCC(CO)C(Cc2ccccc2)C1", "delta_h_a_to_b_kcal_per_mol": -24.1, "delta_g_a_to_b_kcal_per_mol": -23.9}
{"tautomer_a": "N=C(O)C1CCC(CO)C(Cc2ccccc2)C1", "tautomer_b": "NC(=O)C1CCC(CO)C(Cc2ccccc2)C1", "delta_h_a_to_b_kcal_per_mol": -13.4, "delta_g_a_to_b_kcal_per_mol": -13.9}
{"tautomer_a": "N=C(O)C1CCC(S)CC1O", "tautomer_b": "NC(=O)C1CCC(S)CC1O", "delta_h_a_to_b_kcal_per_mol": -13.5, "delta_g_a_to_b_kcal_per_mol": -14.1}
{"tautomer_a": "NC(O)=C1CCC(S)CC1O", "tautomer_b": "NC(=O)C1CCC(S)CC1O", "delta_h_a_to_b_kcal_per_mol": -24.3, "delta_g_a_to_b_kcal_per_mol": -24.2}
{"tautomer_a": "N=C(O)C1CCC(c2ccccc2)CC1S", "tautomer_b": "NC(=O)C1CCC(c2ccccc2)CC1S", "delta_h_a_to_b_kcal_per_mol": -12.7, "delta_g_a_to_b_kcal_per_mol": -13.2}
{"tautomer_a": "NC(O)=C1CCC(c2ccccc2)CC1S", "tautomer_b": "NC(=O)C1CCC(c2ccccc2)CC1S", "delta_h_a_to_b_kcal_per_mol": -25.0, "delta_g_a_to_b_kcal_per_mol": -24.7}
{"tautomer_a": "NC1CCC(O)CC1=CO", "tautomer_b": "NC1CCC(O)CC1C=O", "delta_h_a_to_b_kcal_per_mol": -5.4, "delta_g_a_to_b_kcal_per_mol": -5.7}